Calculated positions (Å) and forces (eV/Å, ±0.009), one bond to hydrogen stretched or pressed. Atoms in the order of the SMILES, hydrogens last

molecule                               bond    relaxed length (Å)  length (Å)  force on H, away from its neighbour (eV/Å)  energy above the relaxed shape (eV)
C=CC[C@@H]1C(=O)N[C@H]1c1ccco1         C1–H15  1.08                1.00        3.83                                        0.15
CC(C)[C@@H]1CC[C@H](F)C1=O             C1–H11  1.09                0.96        6.32                                        0.36
Nc1ccc([C@@H]2C[C@H]2c2ccc(Cl)cc2)cc1  C7–H23  1.08                1.30        -4.14                                       0.55
NC(=O)[C@@H](C=O)CCCO                  N1–H11  1.01                1.30        -5.80                                       1.18
CN(C)C/C=C/C=O                         C4–H16  1.09                1.20        -2.56                                       0.16
C#CCC(=O)/C=C(\O)[N+](=O)[O-]          C3–H14  1.09                1.20        -2.65                                       0.16
C=CC[C@@H](C=C)O/C=C\CCl               C6–H19  1.08                1.00        3.87                                        0.15

# C=CC[C@@H]1C(=O)N[C@H]1c1ccco1

atom  x (Å)  y (Å)  z (Å)  Fx (eV/Å)  Fy (eV/Å)  Fz (eV/Å)
C1    1.07   -3.30  -0.47  1.07       -0.30      3.48
C2    1.66   -2.28  0.15   0.02       -0.02      0.11
C3    1.93   -0.95  -0.48  0.00       -0.01      -0.02
C4    1.19   0.19   0.21   0.00       -0.01      0.00
C5    1.27   0.21   1.75   -0.01      0.00       0.00
O6    2.15   0.25   2.56   -0.01      0.00       -0.01
N7    -0.09  0.13   1.85   0.01       0.01       0.02
C8    -0.35  0.04   0.41   0.02       0.00       0.02
C9    -1.22  1.08   -0.17  0.01       -0.01      0.00
C10   -2.38  1.01   -0.88  -0.01      0.01       -0.01
C11   -2.75  2.36   -1.17  -0.02      0.00       -0.01
C12   -1.79  3.14   -0.62  0.01       0.01       0.01
O13   -0.85  2.38   0.00   0.01       -0.01      0.01
H14   0.89   -4.24  0.02   0.03       0.00       0.07
H15   0.77   -3.22  -1.42  -1.13      0.31       -3.65
H16   1.97   -2.40  1.18   0.01       0.02       0.00
H17   1.66   -0.98  -1.53  0.00       0.00       0.00
H18   3.00   -0.73  -0.41  0.00       0.00       0.00
H19   1.45   1.15   -0.22  0.00       0.00       0.00
H20   -0.70  0.07   2.65   0.00       0.00       -0.01
H21   -0.72  -0.95  0.11   0.00       0.01       0.00
H22   -2.90  0.11   -1.15  0.00       0.00       0.00
H23   -3.61  2.71   -1.72  0.00       0.00       0.00
H24   -1.64  4.20   -0.57  0.00       -0.01      0.00

# CC(C)[C@@H]1CC[C@H](F)C1=O

atom  x (Å)  y (Å)  z (Å)  Fx (eV/Å)  Fy (eV/Å)  Fz (eV/Å)
C1    1.48   1.29   1.57   5.03       -0.77      -3.15
C2    1.32   0.13   0.60   0.14       -0.01      -0.10
C3    1.06   -1.17  1.35   -0.01      0.01       0.00
C4    0.24   0.43   -0.44  0.02       -0.04      0.03
C5    -1.21  0.59   0.05   0.01       0.01       -0.02
C6    -2.04  0.28   -1.20  -0.02      0.01       0.02
C7    -1.33  -0.89  -1.84  0.00       -0.02      0.01
F8    -1.66  -2.06  -1.15  0.00       -0.01      0.01
C9    0.15   -0.62  -1.53  0.02       0.02       0.00
O10   1.07   -1.18  -2.07  -0.01      0.00       0.00
H11   0.68   1.42   2.08   -5.29      0.83       3.36
H12   2.30   1.10   2.27   0.07       -0.01      -0.08
H13   1.70   2.22   1.04   0.09       -0.02      -0.05
H14   2.25   0.01   0.04   -0.04      -0.02      -0.01
H15   0.92   -2.01  0.67   -0.01      0.00       0.00
H16   0.18   -1.09  1.98   0.00       -0.01      0.01
H17   1.91   -1.40  2.00   0.00       0.00       0.01
H18   0.53   1.35   -0.96  0.00       0.01       -0.01
H19   -1.43  -0.14  0.82   0.00       0.00       0.00
H20   -1.41  1.58   0.45   0.00       0.00       0.00
H21   -2.01  1.13   -1.90  0.00       0.01       -0.01
H22   -3.09  0.05   -0.99  0.00       0.00       -0.01
H23   -1.52  -1.06  -2.89  0.00       0.01       0.00

# Nc1ccc([C@@H]2C[C@H]2c2ccc(Cl)cc2)cc1

atom  x (Å)  y (Å)  z (Å)  Fx (eV/Å)  Fy (eV/Å)  Fz (eV/Å)
N1    -5.00  2.38   -0.68  0.01       0.00       0.02
C2    -3.79  1.67   -0.72  -0.04      0.03       -0.01
C3    -3.74  0.38   -1.24  0.04       -0.05      0.00
C4    -2.55  -0.34  -1.22  -0.02      -0.01      -0.02
C5    -1.38  0.21   -0.69  -0.02      0.01       0.00
C6    -0.10  -0.54  -0.70  0.04       -0.08      -0.10
C7    -0.06  -1.98  -0.27  2.37       -2.23      -1.76
C8    0.56   -0.92  0.61   0.11       -0.13      -0.07
C9    2.03   -0.83  0.77   0.02       0.04       0.01
C10   2.57   -0.41  1.98   -0.01      -0.01      0.00
C11   3.95   -0.32  2.17   0.02       0.01       0.01
C12   4.80   -0.64  1.12   -0.02      -0.01      -0.01
Cl13  6.51   -0.52  1.34   0.00       0.00       0.00
C14   4.29   -1.05  -0.10  -0.01      0.01       0.02
C15   2.91   -1.15  -0.27  0.03       0.01       -0.01
C16   -1.45  1.50   -0.17  0.01       -0.01      0.00
C17   -2.63  2.23   -0.18  0.04       0.00       0.01
H18   -5.66  2.10   -1.39  -0.01      -0.01      -0.02
H19   -4.89  3.38   -0.66  0.01       0.01       0.00
H20   -4.63  -0.07  -1.65  -0.01      0.01       0.00
H21   -2.53  -1.34  -1.63  -0.01      0.01       0.00
H22   0.59   -0.27  -1.48  0.01       0.02       0.02
H23   0.75   -2.79  -0.88  -2.60      2.55       1.97
H24   -0.98  -2.42  0.08   0.07       -0.14      -0.08
H25   0.00   -0.66  1.50   -0.01      -0.02      0.03
H26   1.91   -0.17  2.80   0.00       0.00       0.00
H27   4.36   0.00   3.12   -0.01      0.00       0.00
H28   4.96   -1.30  -0.91  0.00       0.00       0.00
H29   2.53   -1.47  -1.23  0.00       0.00       0.00
H30   -0.55  1.95   0.25   0.00       0.00       0.00
H31   -2.66  3.23   0.23   0.00       0.00       0.00

# NC(=O)[C@@H](C=O)CCCO

atom  x (Å)  y (Å)  z (Å)  Fx (eV/Å)  Fy (eV/Å)  Fz (eV/Å)
N1    -2.66  1.13   0.00   -2.25      4.27       1.94
C2    -1.42  0.84   0.43   -0.29      0.46       0.21
O3    -0.81  1.55   1.22   0.14       -0.05      0.04
C4    -0.75  -0.41  -0.11  -0.02      -0.07      -0.08
C5    -1.56  -1.38  -0.94  0.04       -0.01      0.02
O6    -2.71  -1.25  -1.31  -0.03      0.02       0.00
C7    0.52   -0.03  -0.94  -0.01      0.04       -0.02
C8    1.83   -0.50  -0.32  0.00       0.00       0.02
C9    2.26   0.26   0.93   0.01       -0.01      0.00
O10   1.39   0.06   2.02   0.02       -0.01      0.00
H11   -3.24  2.19   0.49   2.65       -4.71      -2.10
H12   -3.15  0.48   -0.59  -0.23      0.05       -0.03
H13   -0.41  -0.97  0.76   -0.01      0.01       0.02
H14   -1.00  -2.28  -1.21  0.00       0.00       0.00
H15   0.42   -0.45  -1.94  0.00       -0.01      0.00
H16   0.54   1.05   -1.06  0.00       -0.01      0.00
H17   2.62   -0.38  -1.07  0.00       0.00       0.00
H18   1.78   -1.57  -0.09  0.00       0.00       0.00
H19   2.34   1.32   0.69   0.00       0.01       0.00
H20   3.24   -0.09  1.24   0.00       0.00       -0.01
H21   0.65   0.68   1.91   -0.03      0.02       0.00

# CN(C)C/C=C/C=O

atom  x (Å)  y (Å)  z (Å)  Fx (eV/Å)  Fy (eV/Å)  Fz (eV/Å)
C1    0.31   1.46   1.00   0.03       -0.06      0.01
N2    -0.78  1.08   0.13   -0.13      -0.10      -0.10
C3    -2.05  1.50   0.69   -0.04      0.02       0.03
C4    -0.79  -0.36  -0.09  -1.84      -0.44      -1.16
C5    0.38   -0.79  -0.92  -0.11      0.01       -0.07
C6    1.24   -1.75  -0.58  0.01       -0.03      0.01
C7    2.34   -2.12  -1.48  0.02       0.02       0.00
O8    3.16   -2.97  -1.24  -0.03      0.01       0.00
H9    1.26   1.17   0.57   0.00       0.00       0.00
H10   0.31   2.54   1.13   -0.01      0.01       0.00
H11   0.23   1.00   2.00   0.00       0.01       0.00
H12   -2.25  1.03   1.67   0.01       0.01       -0.02
H13   -2.04  2.58   0.84   0.01       0.01       0.01
H14   -2.86  1.26   0.01   0.02       0.00       0.01
H15   -0.81  -0.92  0.86   -0.09      -0.02      -0.04
H16   -1.79  -0.63  -0.69  2.15       0.55       1.28
H17   0.51   -0.27  -1.86  0.00       0.00       0.01
H18   1.17   -2.30  0.36   -0.01      -0.01      0.01
H19   2.37   -1.55  -2.43  0.00       0.00       0.00

# C#CCC(=O)/C=C(\O)[N+](=O)[O-]

atom  x (Å)  y (Å)  z (Å)  Fx (eV/Å)  Fy (eV/Å)  Fz (eV/Å)
C1    0.01   -0.23  3.25   0.00       -0.02      0.02
C2    -0.07  0.61   2.39   -0.06      0.11       -0.06
C3    -0.18  1.61   1.34   -1.89      1.36       0.38
C4    -0.29  1.06   -0.07  -0.09      0.06       0.05
O5    -0.71  1.81   -0.96  0.00       0.01       -0.06
C6    0.14   -0.29  -0.36  0.01       -0.01      0.04
C7    0.06   -0.71  -1.64  0.00       0.02       -0.04
O8    -0.36  -0.03  -2.67  -0.01      0.00       0.02
N9    0.49   -2.09  -2.00  0.01       -0.02      0.05
O10   0.40   -2.40  -3.17  0.00       0.00       -0.02
O11   0.89   -2.79  -1.08  -0.01      0.02       -0.02
H12   0.09   -0.97  4.01   0.00       -0.01      0.00
H13   0.70   2.26   1.35   -0.08      0.05       0.03
H14   -1.13  2.32   1.51   2.11       -1.56      -0.39
H15   0.50   -0.95  0.41   0.00       0.00       0.00
H16   -0.61  0.86   -2.29  0.01       -0.01      0.00

# C=CC[C@@H](C=C)O/C=C\CCl

atom  x (Å)  y (Å)  z (Å)  Fx (eV/Å)  Fy (eV/Å)  Fz (eV/Å)
C1    -1.09  3.69   -0.07  0.01       0.03       0.00
C2    -0.86  2.43   -0.42  0.00       0.00       -0.01
C3    -1.46  1.25   0.27   0.02       -0.02      0.00
C4    -0.40  0.32   0.86   -0.01      -0.01      0.03
C5    -1.02  -0.79  1.66   -0.05      0.02       0.10
C6    -0.99  -2.07  1.32   -1.71      1.19       3.09
O7    0.37   -0.18  -0.23  0.00       -0.01      -0.01
C8    1.58   -0.69  0.10   -0.01      -0.01      -0.01
C9    2.28   -1.44  -0.75  0.02       -0.01      0.02
C10   1.78   -1.83  -2.08  -0.01      0.00       -0.04
Cl11  1.09   -3.51  -2.06  0.00       0.00       0.01
H12   -1.76  3.93   0.75   0.00       0.00       0.00
H13   -0.64  4.52   -0.59  -0.01      -0.01      0.01
H14   -0.20  2.22   -1.25  0.00       0.00       0.00
H15   -2.05  0.65   -0.43  0.00       0.00       -0.01
H16   -2.12  1.57   1.07   -0.01      0.00       0.00
H17   0.26   0.91   1.50   0.00       0.01       0.00
H18   -1.52  -0.47  2.57   0.02       0.00       -0.03
H19   -0.54  -2.39  0.49   1.78       -1.22      -3.21
H20   -1.48  -2.81  1.94   -0.02      0.03       0.04
H21   1.94   -0.44  1.09   0.00       0.01       0.00
H22   3.24   -1.81  -0.42  -0.01      0.01       0.00
H23   2.56   -1.85  -2.83  -0.01      0.01       0.01
H24   0.97   -1.19  -2.41  0.01       -0.01      0.01